Acidities, calculated (isolated molecules, 298.15 K, ±0.5 kcal/mol)

**NC1CC(CO)C(=O)O1**

| ion formed | atom | deprotonation enthalpy (kcal/mol) |
| --- | --- | --- |
| NC1CC(C[O-])C(=O)O1 | O | 356.3 |
| NC1C[C-](CO)C(=O)O1 | C | 360.8 |

**NC1CC(Cc2ccccc2)OC1=O**

| ion formed | atom | deprotonation enthalpy (kcal/mol) |
| --- | --- | --- |
| N[C-]1CC(Cc2ccccc2)OC1=O | C | 367.2 |
| [NH-]C1CC(Cc2ccccc2)OC1=O | N | 376.1 |